Computed bond dissociation enthalpy by substituent (gas phase, 298.15 K, from a machine-learned potential, ±0.02 eV):

{"substituent": "methyl", "molecule": "COC(=O)c1ccc2nc(C)[nH]c2c1", "product": "COC(=O)c1[c]c2[nH]c(C)nc2cc1 + [H]", "bond_dissociation_enthalpy_ev": 4.966}
{"substituent": "nitro", "molecule": "COC(=O)c1ccc2nc([N+](=O)[O-])[nH]c2c1", "product": "COC(=O)c1[c]c2[nH]c([N+](=O)[O-])nc2cc1 + [H]", "bond_dissociation_enthalpy_ev": 5.003}
{"substituent": "acetoxy", "molecule": "COC(=O)c1ccc2nc(OC(C)=O)[nH]c2c1", "product": "COC(=O)c1[c]c2[nH]c(OC(C)=O)nc2cc1 + [H]", "bond_dissociation_enthalpy_ev": 4.981}
{"substituent": "hydroxy", "molecule": "COC(=O)c1ccc2nc(O)[nH]c2c1", "product": "COC(=O)c1[c]c2[nH]c(O)nc2cc1 + [H]", "bond_dissociation_enthalpy_ev": 4.981}
{"substituent": "cyclopropyl", "molecule": "COC(=O)c1ccc2nc(C3CC3)[nH]c2c1", "product": "COC(=O)c1[c]c2[nH]c(C3CC3)nc2cc1 + [H]", "bond_dissociation_enthalpy_ev": 4.965}
{"substituent": "vinyl", "molecule": "C=Cc1nc2ccc(C(=O)OC)cc2[nH]1", "product": "C=Cc1nc2ccc(C(=O)OC)[c]c2[nH]1 + [H]", "bond_dissociation_enthalpy_ev": 4.972}
{"substituent": "mercapto", "molecule": "COC(=O)c1ccc2nc(S)[nH]c2c1", "product": "COC(=O)c1[c]c2[nH]c(S)nc2cc1 + [H]", "bond_dissociation_enthalpy_ev": 4.979}
{"substituent": "carboxy", "molecule": "COC(=O)c1ccc2nc(C(=O)O)[nH]c2c1", "product": "COC(=O)c1[c]c2[nH]c(C(=O)O)nc2cc1 + [H]", "bond_dissociation_enthalpy_ev": 4.996}
{"substituent": "formyl", "molecule": "COC(=O)c1ccc2nc(C=O)[nH]c2c1", "product": "COC(=O)c1[c]c2[nH]c(C=O)nc2cc1 + [H]", "bond_dissociation_enthalpy_ev": 4.987}
{"substituent": "methoxycarbonyl", "molecule": "COC(=O)c1ccc2nc(C(=O)OC)[nH]c2c1", "product": "COC(=O)c1[c]c2[nH]c(C(=O)OC)nc2cc1 + [H]", "bond_dissociation_enthalpy_ev": 4.981}
{"substituent": "cyano", "molecule": "COC(=O)c1ccc2nc(C#N)[nH]c2c1", "product": "COC(=O)c1[c]c2[nH]c(C#N)nc2cc1 + [H]", "bond_dissociation_enthalpy_ev": 4.995}
{"substituent": "dimethylamino", "molecule": "COC(=O)c1ccc2nc(N(C)C)[nH]c2c1", "product": "COC(=O)c1[c]c2[nH]c(N(C)C)nc2cc1 + [H]", "bond_dissociation_enthalpy_ev": 4.966}
{"substituent": "H", "molecule": "COC(=O)c1ccc2nc[nH]c2c1", "product": "COC(=O)c1[c]c2[nH]cnc2cc1 + [H]", "bond_dissociation_enthalpy_ev": 4.969}
{"substituent": "ethynyl", "molecule": "C#Cc1nc2ccc(C(=O)OC)cc2[nH]1", "product": "C#Cc1nc2ccc(C(=O)OC)[c]c2[nH]1 + [H]", "bond_dissociation_enthalpy_ev": 4.978}
{"substituent": "acetamido", "molecule": "COC(=O)c1ccc2nc(NC(C)=O)[nH]c2c1", "product": "COC(=O)c1[c]c2[nH]c(NC(C)=O)nc2cc1 + [H]", "bond_dissociation_enthalpy_ev": 4.976}
{"substituent": "fluoro", "molecule": "COC(=O)c1ccc2nc(F)[nH]c2c1", "product": "COC(=O)c1[c]c2[nH]c(F)nc2cc1 + [H]", "bond_dissociation_enthalpy_ev": 4.990}
{"substituent": "tert-butyl", "molecule": "COC(=O)c1ccc2nc(C(C)(C)C)[nH]c2c1", "product": "COC(=O)c1[c]c2[nH]c(C(C)(C)C)nc2cc1 + [H]", "bond_dissociation_enthalpy_ev": 4.969}
{"substituent": "aminomethyl", "molecule": "COC(=O)c1ccc2nc(CN)[nH]c2c1", "product": "COC(=O)c1[c]c2[nH]c(CN)nc2cc1 + [H]", "bond_dissociation_enthalpy_ev": 4.966}
{"substituent": "acetyl", "molecule": "COC(=O)c1ccc2nc(C(C)=O)[nH]c2c1", "product": "COC(=O)c1[c]c2[nH]c(C(C)=O)nc2cc1 + [H]", "bond_dissociation_enthalpy_ev": 4.982}
{"substituent": "ethyl", "molecule": "CCc1nc2ccc(C(=O)OC)cc2[nH]1", "product": "CCc1nc2ccc(C(=O)OC)[c]c2[nH]1 + [H]", "bond_dissociation_enthalpy_ev": 4.972}
{"substituent": "methylthio", "molecule": "COC(=O)c1ccc2nc(SC)[nH]c2c1", "product": "COC(=O)c1[c]c2[nH]c(SC)nc2cc1 + [H]", "bond_dissociation_enthalpy_ev": 4.975}
{"substituent": "chloro", "molecule": "COC(=O)c1ccc2nc(Cl)[nH]c2c1", "product": "COC(=O)c1[c]c2[nH]c(Cl)nc2cc1 + [H]", "bond_dissociation_enthalpy_ev": 4.987}
{"substituent": "carbamoyl", "molecule": "COC(=O)c1ccc2nc(C(N)=O)[nH]c2c1", "product": "COC(=O)c1[c]c2[nH]c(C(N)=O)nc2cc1 + [H]", "bond_dissociation_enthalpy_ev": 4.984}
{"substituent": "bromo", "molecule": "COC(=O)c1ccc2nc(Br)[nH]c2c1", "product": "COC(=O)c1[c]c2[nH]c(Br)nc2cc1 + [H]", "bond_dissociation_enthalpy_ev": 4.986}
{"substituent": "amino", "molecule": "COC(=O)c1ccc2nc(N)[nH]c2c1", "product": "COC(=O)c1[c]c2[nH]c(N)nc2cc1 + [H]", "bond_dissociation_enthalpy_ev": 4.971}
{"substituent": "isopropyl", "molecule": "COC(=O)c1ccc2nc(C(C)C)[nH]c2c1", "product": "COC(=O)c1[c]c2[nH]c(C(C)C)nc2cc1 + [H]", "bond_dissociation_enthalpy_ev": 4.963}
{"substituent": "methoxy", "molecule": "COC(=O)c1ccc2nc(OC)[nH]c2c1", "product": "COC(=O)c1[c]c2[nH]c(OC)nc2cc1 + [H]", "bond_dissociation_enthalpy_ev": 4.977}
{"substituent": "hydroxymethyl", "molecule": "COC(=O)c1ccc2nc(CO)[nH]c2c1", "product": "COC(=O)c1[c]c2[nH]c(CO)nc2cc1 + [H]", "bond_dissociation_enthalpy_ev": 4.968}
{"substituent": "methylsulfonyl", "molecule": "COC(=O)c1ccc2nc(S(C)(=O)=O)[nH]c2c1", "product": "COC(=O)c1[c]c2[nH]c(S(C)(=O)=O)nc2cc1 + [H]", "bond_dissociation_enthalpy_ev": 4.992}
{"substituent": "trifluoromethyl", "molecule": "COC(=O)c1ccc2nc(C(F)(F)F)[nH]c2c1", "product": "COC(=O)c1[c]c2[nH]c(C(F)(F)F)nc2cc1 + [H]", "bond_dissociation_enthalpy_ev": 4.989}

{"substituent": "2-oxopropyl", "molecule": "COCc1ccc(CC(C)=O)cc1", "product": "COCc1c[c]c(CC(C)=O)cc1 + [H]", "bond_dissociation_enthalpy_ev": 4.877}
{"substituent": "methyl", "molecule": "COCc1ccc(C)cc1", "product": "COCc1c[c]c(C)cc1 + [H]", "bond_dissociation_enthalpy_ev": 4.873}
{"substituent": "nitro", "molecule": "COCc1ccc([N+](=O)[O-])cc1", "product": "COCc1c[c]c([N+](=O)[O-])cc1 + [H]", "bond_dissociation_enthalpy_ev": 5.008}
{"substituent": "4-methylphenyl", "molecule": "COCc1ccc(-c2ccc(C)cc2)cc1", "product": "COCc1c[c]c(-c2ccc(C)cc2)cc1 + [H]", "bond_dissociation_enthalpy_ev": 4.871}
{"substituent": "methylsulfinyl", "molecule": "COCc1ccc(S(C)=O)cc1", "product": "COCc1c[c]c(S(C)=O)cc1 + [H]", "bond_dissociation_enthalpy_ev": 4.880}
{"substituent": "silyl", "molecule": "COCc1ccc([SiH3])cc1", "product": "COCc1c[c]c([SiH3])cc1 + [H]", "bond_dissociation_enthalpy_ev": 4.817}
{"substituent": "trifluoromethoxy", "molecule": "COCc1ccc(OC(F)(F)F)cc1", "product": "COCc1c[c]c(OC(F)(F)F)cc1 + [H]", "bond_dissociation_enthalpy_ev": 4.931}
{"substituent": "H", "molecule": "methoxymethylbenzene, COCc1ccccc1", "product": "COCc1c[c]ccc1 + [H]", "bond_dissociation_enthalpy_ev": 4.879}

{"substituent": "H", "molecule": "CC(C)c1cc2ccccc2[nH]1", "product": "CC(C)c1cc2cc[c]cc2[nH]1 + [H]", "bond_dissociation_enthalpy_ev": 4.896}
{"substituent": "chloro", "molecule": "CC(C)c1cc2cccc(Cl)c2[nH]1", "product": "CC(C)c1cc2cc[c]c(Cl)c2[nH]1 + [H]", "bond_dissociation_enthalpy_ev": 4.975}
{"substituent": "methylthio", "molecule": "CSc1cccc2cc(C(C)C)[nH]c12", "product": "CSc1[c]ccc2cc(C(C)C)[nH]c12 + [H]", "bond_dissociation_enthalpy_ev": 4.931}
{"substituent": "trifluoromethyl", "molecule": "CC(C)c1cc2cccc(C(F)(F)F)c2[nH]1", "product": "CC(C)c1cc2cc[c]c(C(F)(F)F)c2[nH]1 + [H]", "bond_dissociation_enthalpy_ev": 4.961}
{"substituent": "phenyl", "molecule": "CC(C)c1cc2cccc(-c3ccccc3)c2[nH]1", "product": "CC(C)c1cc2cc[c]c(-c3ccccc3)c2[nH]1 + [H]", "bond_dissociation_enthalpy_ev": 4.906}
{"substituent": "nitro", "molecule": "CC(C)c1cc2cccc([N+](=O)[O-])c2[nH]1", "product": "CC(C)c1cc2cc[c]c([N+](=O)[O-])c2[nH]1 + [H]", "bond_dissociation_enthalpy_ev": 5.018}
{"substituent": "tert-butyl", "molecule": "CC(C)c1cc2cccc(C(C)(C)C)c2[nH]1", "product": "CC(C)c1cc2cc[c]c(C(C)(C)C)c2[nH]1 + [H]", "bond_dissociation_enthalpy_ev": 4.821}
{"substituent": "vinyl", "molecule": "C=Cc1cccc2cc(C(C)C)[nH]c12", "product": "C=Cc1[c]ccc2cc(C(C)C)[nH]c12 + [H]", "bond_dissociation_enthalpy_ev": 4.906}
{"substituent": "methoxycarbonyl", "molecule": "COC(=O)c1cccc2cc(C(C)C)[nH]c12", "product": "COC(=O)c1[c]ccc2cc(C(C)C)[nH]c12 + [H]", "bond_dissociation_enthalpy_ev": 4.943}
{"substituent": "hydroxy", "molecule": "CC(C)c1cc2cccc(O)c2[nH]1", "product": "CC(C)c1cc2cc[c]c(O)c2[nH]1 + [H]", "bond_dissociation_enthalpy_ev": 4.933}
{"substituent": "acetamido", "molecule": "CC(=O)Nc1cccc2cc(C(C)C)[nH]c12", "product": "CC(=O)Nc1[c]ccc2cc(C(C)C)[nH]c12 + [H]", "bond_dissociation_enthalpy_ev": 4.914}
{"substituent": "methoxy", "molecule": "COc1cccc2cc(C(C)C)[nH]c12", "product": "COc1[c]ccc2cc(C(C)C)[nH]c12 + [H]", "bond_dissociation_enthalpy_ev": 4.908}
{"substituent": "ethynyl", "molecule": "C#Cc1cccc2cc(C(C)C)[nH]c12", "product": "C#Cc1[c]ccc2cc(C(C)C)[nH]c12 + [H]", "bond_dissociation_enthalpy_ev": 4.953}
{"substituent": "methylsulfonyl", "molecule": "CC(C)c1cc2cccc(S(C)(=O)=O)c2[nH]1", "product": "CC(C)c1cc2cc[c]c(S(C)(=O)=O)c2[nH]1 + [H]", "bond_dissociation_enthalpy_ev": 4.971}
{"substituent": "ethyl", "molecule": "CCc1cccc2cc(C(C)C)[nH]c12", "product": "CCc1[c]ccc2cc(C(C)C)[nH]c12 + [H]", "bond_dissociation_enthalpy_ev": 4.893}
{"substituent": "carbamoyl", "molecule": "CC(C)c1cc2cccc(C(N)=O)c2[nH]1", "product": "CC(C)c1cc2cc[c]c(C(N)=O)c2[nH]1 + [H]", "bond_dissociation_enthalpy_ev": 4.818}
{"substituent": "methyl", "molecule": "Cc1cccc2cc(C(C)C)[nH]c12", "product": "Cc1[c]ccc2cc(C(C)C)[nH]c12 + [H]", "bond_dissociation_enthalpy_ev": 4.898}
{"substituent": "formyl", "molecule": "CC(C)c1cc2cccc(C=O)c2[nH]1", "product": "CC(C)c1cc2cc[c]c(C=O)c2[nH]1 + [H]", "bond_dissociation_enthalpy_ev": 4.930}
{"substituent": "fluoro", "molecule": "CC(C)c1cc2cccc(F)c2[nH]1", "product": "CC(C)c1cc2cc[c]c(F)c2[nH]1 + [H]", "bond_dissociation_enthalpy_ev": 5.003}
{"substituent": "dimethylamino", "molecule": "CC(C)c1cc2cccc(N(C)C)c2[nH]1", "product": "CC(C)c1cc2cc[c]c(N(C)C)c2[nH]1 + [H]", "bond_dissociation_enthalpy_ev": 4.888}
{"substituent": "aminomethyl", "molecule": "CC(C)c1cc2cccc(CN)c2[nH]1", "product": "CC(C)c1cc2cc[c]c(CN)c2[nH]1 + [H]", "bond_dissociation_enthalpy_ev": 4.896}
{"substituent": "acetoxy", "molecule": "CC(=O)Oc1cccc2cc(C(C)C)[nH]c12", "product": "CC(=O)Oc1[c]ccc2cc(C(C)C)[nH]c12 + [H]", "bond_dissociation_enthalpy_ev": 4.977}
{"substituent": "cyano", "molecule": "CC(C)c1cc2cccc(C#N)c2[nH]1", "product": "CC(C)c1cc2cc[c]c(C#N)c2[nH]1 + [H]", "bond_dissociation_enthalpy_ev": 4.974}
{"substituent": "amino", "molecule": "CC(C)c1cc2cccc(N)c2[nH]1", "product": "CC(C)c1cc2cc[c]c(N)c2[nH]1 + [H]", "bond_dissociation_enthalpy_ev": 4.920}
{"substituent": "bromo", "molecule": "CC(C)c1cc2cccc(Br)c2[nH]1", "product": "CC(C)c1cc2cc[c]c(Br)c2[nH]1 + [H]", "bond_dissociation_enthalpy_ev": 4.957}
{"substituent": "isopropyl", "molecule": "CC(C)c1cc2cccc(C(C)C)c2[nH]1", "product": "CC(C)c1cc2cc[c]c(C(C)C)c2[nH]1 + [H]", "bond_dissociation_enthalpy_ev": 4.865}
{"substituent": "cyclopropyl", "molecule": "CC(C)c1cc2cccc(C3CC3)c2[nH]1", "product": "CC(C)c1cc2cc[c]c(C3CC3)c2[nH]1 + [H]", "bond_dissociation_enthalpy_ev": 4.906}
{"substituent": "hydroxymethyl", "molecule": "CC(C)c1cc2cccc(CO)c2[nH]1", "product": "CC(C)c1cc2cc[c]c(CO)c2[nH]1 + [H]", "bond_dissociation_enthalpy_ev": 4.902}
{"substituent": "carboxy", "molecule": "CC(C)c1cc2cccc(C(=O)O)c2[nH]1", "product": "CC(C)c1cc2cc[c]c(C(=O)O)c2[nH]1 + [H]", "bond_dissociation_enthalpy_ev": 4.943}
{"substituent": "acetyl", "molecule": "CC(=O)c1cccc2cc(C(C)C)[nH]c12", "product": "CC(=O)c1[c]ccc2cc(C(C)C)[nH]c12 + [H]", "bond_dissociation_enthalpy_ev": 4.870}
{"substituent": "mercapto", "molecule": "CC(C)c1cc2cccc(S)c2[nH]1", "product": "CC(C)c1cc2cc[c]c(S)c2[nH]1 + [H]", "bond_dissociation_enthalpy_ev": 4.937}